Calculated forces (hartree/bohr, ±0.00018) and positions (bohr), distorted molecules. Atoms in the order of the SMILES, hydrogens last

CP(C)[C@@H]1CC[C@@H]1c1ccccc1:

Energy above the relaxed shape: 0.1219 hartree

C1: force (-0.0525, -0.1614, -0.0284); at (3.944, -0.946, -1.208)
P2: force (0.0231, -0.0044, 0.0115); at (1.701, -2.628, 1.026)
C3: force (0.0532, -0.0211, -0.0042); at (4.131, -3.549, 3.434)
C4: force (0.0993, 0.0318, -0.0799); at (0.445, -0.001, 3.066)
C5: force (-0.0591, -0.0519, 0.0017); at (-1.173, -0.740, 5.067)
C6: force (-0.0594, -0.0583, -0.0192); at (-3.371, -0.249, 3.229)
C7: force (-0.0187, 0.0879, 0.0159); at (-1.706, 1.296, 1.557)
C8: force (0.0410, 0.0132, 0.0139); at (-2.039, 1.512, -1.334)
C9: force (0.0260, 0.0474, 0.0757); at (-2.818, -0.557, -2.866)
C10: force (-0.0409, 0.0316, -0.0840); at (-2.595, -0.376, -5.352)
C11: force (0.0538, -0.0336, 0.0578); at (-2.142, 2.014, -6.599)
C12: force (-0.0310, 0.0173, -0.0573); at (-0.927, 3.843, -5.018)
C13: force (-0.0318, -0.0357, 0.0446); at (-0.930, 3.752, -2.470)
H14: force (-0.0327, 0.0325, -0.0484); at (3.100, -0.248, -2.761)
H15: force (0.0919, 0.1035, 0.0781); at (5.011, 0.113, -0.284)
H16: force (-0.0190, 0.0208, 0.0140); at (5.202, -2.558, -1.978)
H17: force (-0.0137, -0.0058, 0.0063); at (3.303, -4.227, 5.158)
H18: force (-0.0328, 0.0325, 0.0031); at (5.527, -5.209, 2.861)
H19: force (-0.0187, -0.0073, -0.0181); at (5.489, -2.053, 4.174)
H20: force (-0.0261, -0.0050, 0.0016); at (2.269, 1.092, 3.412)
H21: force (0.0065, -0.0056, 0.0017); at (-1.140, -2.674, 5.733)
H22: force (0.0052, 0.0399, 0.0434); at (-1.380, 0.381, 6.613)
H23: force (0.0256, -0.0024, -0.0075); at (-5.309, 0.383, 3.888)
H24: force (0.0009, 0.0279, 0.0259); at (-3.697, -2.114, 2.074)
H25: force (0.0103, -0.0483, -0.0207); at (-1.917, 3.468, 2.370)
H26: force (-0.0118, -0.0284, 0.0011); at (-3.325, -2.128, -1.780)
H27: force (0.0102, -0.0098, -0.0054); at (-3.559, -1.778, -6.477)
H28: force (-0.0104, 0.0058, -0.0129); at (-1.737, 2.004, -8.571)
H29: force (0.0093, 0.0012, -0.0025); at (-0.476, 5.622, -5.911)
H30: force (0.0023, -0.0143, -0.0079); at (-0.429, 5.393, -1.283)

O=C(O)C[C@@H](OC(F)(F)F)C(=O)O:

Energy above the relaxed shape: 0.1023 hartree

O1: force (0.0133, 0.0777, -0.0462); at (1.932, -4.421, -0.047)
C2: force (0.0281, -0.1167, 0.0321); at (2.657, -2.516, -1.331)
O3: force (-0.0160, -0.0128, -0.0009); at (5.122, -2.549, -2.217)
C4: force (0.0919, 0.0123, -0.0389); at (1.194, -0.291, -2.127)
C5: force (-0.1385, 0.0104, 0.0790); at (-0.498, 0.335, -0.209)
O6: force (-0.0209, 0.0138, -0.0423); at (0.674, 0.973, 2.244)
C7: force (0.0741, 0.1557, -0.0721); at (-0.929, 0.436, 4.386)
F8: force (-0.0039, 0.0118, 0.0288); at (0.337, 1.596, 6.175)
F9: force (-0.0134, -0.0162, 0.0049); at (-3.155, 1.513, 4.133)
F10: force (-0.0336, -0.1603, 0.0355); at (-0.812, -1.783, 4.679)
C11: force (0.1376, 0.0257, 0.1250); at (-2.528, 2.534, -1.204)
O12: force (-0.0302, -0.0265, -0.0347); at (-2.203, 4.645, -0.289)
O13: force (-0.0585, -0.0138, -0.0656); at (-3.941, 1.659, -2.851)
H14: force (-0.0161, 0.0289, 0.0047); at (5.798, -4.305, -2.041)
H15: force (-0.0049, -0.0028, -0.0036); at (2.665, 1.214, -2.077)
H16: force (-0.0141, -0.0042, 0.0224); at (0.784, -0.363, -4.196)
H17: force (0.0163, 0.0166, -0.0224); at (-1.778, -1.318, 0.391)
H18: force (-0.0112, 0.0004, -0.0056); at (-4.781, 3.091, -3.603)